**Geometry, calculated (isolated molecules, Å, at the energy minimum)**

35
C15H19Cl
H 0.843 0.034 0.883
H -0.610 -4.252 -0.084
C 0.004 2.325 -1.301
H -0.474 1.592 0.698
H -0.026 -0.922 2.546
C -1.364 -4.487 1.902
H 1.287 1.478 -2.812
H -2.141 2.360 -1.627
C -0.399 -1.917 2.349
C -1.514 -3.886 3.142
C 0.416 -1.803 -0.035
H 2.512 1.651 0.013
C -0.726 -3.786 0.886
H 1.839 -0.632 -1.953
C 0.238 3.704 -1.925
H -1.156 -2.151 4.347
C 1.166 1.442 -1.734
H -0.590 4.375 -1.694
H 0.323 3.631 -3.010
H -1.226 1.623 -2.945
C 0.899 -0.553 -0.024
C -1.033 -2.602 3.374
H -1.741 -5.485 1.737
H 3.384 1.303 -1.545
H 1.157 4.150 -1.541
Cl -2.306 -4.743 4.421
H 0.782 2.843 0.672
H -0.903 3.267 0.400
C 1.543 0.074 -1.188
H 0.490 -2.377 -0.953
C -0.234 -2.493 1.083
C -1.286 1.725 -1.861
C -0.146 2.506 0.208
C 2.455 1.268 -0.996
H -1.464 0.736 -1.436

Structure: CC(C)(C)[C@H]1C[C@H]1/C=C/c1ccc(Cl)cc1

35
C15H19Cl
C 0.769 4.197 -0.775
H -0.202 -2.040 -0.939
C 0.782 2.740 -1.237
C -0.494 -2.848 1.047
C -0.935 -2.694 2.367
H 0.075 2.059 0.706
H 2.490 2.194 -0.016
Cl -0.469 -6.334 3.934
C -1.624 1.771 -0.635
C -0.168 1.955 -0.347
H 1.069 4.274 0.271
C -0.683 0.586 -0.716
C -0.474 -1.754 0.072
H -1.271 -3.634 4.271
C -0.740 -0.463 0.311
C -0.040 -5.190 1.525
H -0.452 0.236 -1.713
H -0.573 3.153 -2.893
C -0.053 -4.113 0.648
H -1.002 -0.134 1.312
C -0.478 -5.003 2.827
H -1.297 -1.735 2.709
H 1.458 4.798 -1.370
H 2.215 1.119 -1.387
H -2.316 1.800 0.194
C 0.396 2.688 -2.713
H 0.289 -4.255 -0.368
H 0.366 1.666 -3.092
H 2.912 2.723 -1.647
H 1.137 3.232 -3.300
H -2.018 2.142 -1.569
H 0.304 -6.162 1.206
C 2.184 2.159 -1.063
H -0.230 4.624 -0.873
C -0.928 -3.758 3.254

Structure: CC(C)(C)[C@H]1C[C@@H]1/C=C/c1ccc(Cl)cc1

35
C15H19Cl
C -1.044 -0.099 -0.685
C 0.538 -1.891 4.084
C -0.512 0.824 -1.759
Cl 1.633 -2.737 5.125
H 0.550 0.274 1.497
H 1.568 1.628 -0.176
H -0.954 -1.177 -2.624
H -3.076 0.551 2.047
C 0.959 0.908 -2.132
H -1.001 1.793 -1.780
H 1.703 -0.772 -0.956
H -2.410 -0.098 -2.446
C 1.041 -1.070 3.084
C 1.628 1.936 -1.221
H 2.095 1.502 -3.881
H 0.590 0.651 -4.253
H -2.895 0.946 -0.252
H -1.204 -2.662 5.062
C 1.053 1.377 -3.584
H -0.344 -0.808 -0.270
H -2.767 -1.445 3.580
C -1.396 -0.319 -2.142
C -1.226 -0.526 2.403
H 2.721 -0.311 -2.315
H 1.146 2.911 -1.313
H 1.234 -1.204 -2.606
C -2.188 0.185 1.546
C -0.830 -2.029 4.272
C -2.093 0.388 0.223
H 2.109 -0.955 2.969
C 0.158 -0.391 2.253
H 2.682 2.053 -1.479
C -1.699 -1.341 3.436
H 0.545 2.333 -3.717
C 1.686 -0.427 -1.991

Structure: CC(C)(C)[C@H]1C[C@@H]1/C=C\c1ccc(Cl)cc1

37
C15H21N
H -0.915 0.439 -2.343
H 0.851 -0.696 -3.632
H -0.275 -3.684 4.100
H 1.631 3.650 -1.078
H -0.357 4.036 -2.423
C -1.944 -1.854 1.797
C -0.863 -1.263 1.159
H 2.510 -0.887 1.578
H 0.138 -1.407 -1.341
C -0.446 -3.005 3.275
H -1.635 1.977 -0.463
H -1.415 2.704 -2.901
H 0.188 2.861 -3.627
H -1.049 -0.560 0.360
C 1.636 -0.930 0.937
C 1.780 -0.462 -0.315
H -0.179 1.713 0.506
H 1.632 -2.616 2.983
H -0.619 3.347 -0.007
H -2.951 -1.624 1.471
C -1.752 -2.739 2.859
C 0.217 2.119 -1.587
H -3.706 -2.883 3.385
C 0.100 0.668 -2.033
H 2.105 2.058 -0.500
C 0.628 -2.402 2.639
H 2.121 0.376 -2.890
C -0.378 2.982 -2.702
H -2.667 -3.687 4.401
C -0.603 2.299 -0.310
C 0.780 -0.537 -1.400
N -2.837 -3.385 3.456
C 1.149 -0.086 -2.792
H 2.274 2.471 -2.214
H 2.748 -0.051 -0.576
C 0.452 -1.532 1.557
C 1.646 2.589 -1.330

Structure: CC(C)(C)[C@H]1C[C@H]1/C=C\c1ccc(N)cc1

37
C15H21N
H 0.291 2.241 -0.962
C 0.035 -1.465 0.250
C 2.113 3.154 1.872
C -1.932 -4.665 0.102
H -3.153 -6.565 -1.153
N -3.259 -5.697 -1.651
H 0.334 -1.583 1.287
C -1.141 -3.615 0.548
H -3.237 -5.845 -2.646
C 1.040 2.122 -0.186
H 1.132 5.425 0.741
H 0.176 -0.215 -1.440
H 1.556 0.506 1.238
H 2.052 2.223 2.435
H -0.436 4.074 2.218
C 0.451 -0.370 -0.401
C -0.349 3.243 1.517
H 0.396 4.693 -0.688
H -0.779 -3.625 1.568
H 2.144 4.601 -0.452
H 2.375 1.148 -1.671
H -1.053 -1.765 -2.275
C -2.411 -4.679 -1.206
C -1.288 -2.571 -1.593
C 1.272 0.685 0.209
H -2.449 -3.604 -3.065
C 1.012 3.260 0.821
H 2.015 3.974 2.584
H 3.223 1.685 -0.152
C 2.290 1.429 -0.631
C -2.078 -3.613 -2.048
H -0.489 2.312 2.068
C -0.799 -2.545 -0.282
H -2.184 -5.476 0.773
H -1.157 3.327 0.789
C 1.181 4.574 0.059
H 3.104 3.224 1.424

Structure: CC(C)(C)[C@H]1C[C@@H]1/C=C/c1ccc(N)cc1

37
C15H21N
C -0.665 -1.631 -1.521
H -0.378 1.114 0.400
H -1.726 -1.795 -1.682
H 1.823 0.159 -3.153
H -1.900 0.256 -3.016
C 1.411 -0.403 -2.314
C -0.084 -1.577 -3.920
H -2.246 -1.044 2.749
H 1.747 4.432 2.866
C 0.040 -2.772 -0.860
H 2.039 -1.282 -2.168
C 0.401 1.733 4.117
H 0.996 3.037 1.053
H 1.579 4.007 4.462
C -0.037 -0.782 -2.616
H 0.515 -2.486 -3.840
H 1.487 0.226 -1.427
H -2.041 -2.406 0.858
H 0.304 -0.983 -4.749
H 0.606 1.913 5.164
C -0.864 0.494 -2.771
C -0.366 0.642 3.738
H -0.862 1.076 -1.849
C -1.326 -1.597 0.971
H -0.462 1.119 -3.570
H -0.530 -3.663 -0.642
C -1.461 -0.799 2.042
C 0.913 2.606 3.155
C -0.639 0.367 2.395
H 1.079 -2.944 -1.098
H -0.758 -0.018 4.502
H 0.567 -0.898 0.166
N 1.737 3.672 3.526
H -1.108 -1.868 -4.161
C -0.280 -1.527 -0.062
C -0.139 1.262 1.443
C 0.626 2.359 1.812

Structure: CC(C)(C)[C@H]1C[C@@H]1/C=C\c1ccc(N)cc1